# Calculated effects of one substituent (isolated molecules, 298.15 K, ±0.5 kcal/mol)

## Bond dissociation enthalpy

substituent	molecule	product	bond dissociation enthalpy (kcal/mol)
mercapto	[N-]=[N+]=Cc1ccc(S)o1	[N-]=[N+]=Cc1[c]cc(S)o1 + [H]	120.3
methoxy	COc1ccc(C=[N+]=[N-])o1	COc1c[c]c(C=[N+]=[N-])o1 + [H]	120.1
fluoro	[N-]=[N+]=Cc1ccc(F)o1	[N-]=[N+]=Cc1[c]cc(F)o1 + [H]	120.6
bromo	[N-]=[N+]=Cc1ccc(Br)o1	[N-]=[N+]=Cc1[c]cc(Br)o1 + [H]	120.5
H	[N-]=[N+]=Cc1ccco1 (2-diazomethylfuran)	[N-]=[N+]=Cc1[c]cco1 + [H]	120.5

substituent	molecule	product	bond dissociation enthalpy (kcal/mol)
hydroxymethyl	CC(CO)CCCN	CC([CH]CCN)CO + [H]	95.8
nitrosooxy	CC(CCCN)ON=O	CC([CH]CCN)ON=O + [H]	99.8
benzyl	CC(CCCN)Cc1ccccc1	CC([CH]CCN)Cc1ccccc1 + [H]	98.1
acetamido	CC(=O)NC(C)CCCN	CC(=O)NC(C)[CH]CCN + [H]	97.7
acetyl	CC(=O)C(C)CCCN	CC(=O)C(C)[CH]CCN + [H]	99.4

## Esterification with methanol with CO

substituent	molecule	product	reaction enthalpy (kcal/mol)
H	O=C(O)NO	COC(=O)NO + O	-4.6
2-thienyl	O=C(O)N(O)c1cccs1	COC(=O)N(O)c1cccs1 + O	-4.9
phenoxy	O=C(O)N(O)Oc1ccccc1	COC(=O)N(O)Oc1ccccc1 + O	-5.5
isopropyl	CC(C)N(O)C(=O)O	COC(=O)N(O)C(C)C + O	-4.5
4-methoxyphenyl	COc1ccc(N(O)C(=O)O)cc1	COC(=O)N(O)c1ccc(OC)cc1 + O	-5.5